**Enthalpies of homolysis of N#Cc1ccc(BCC2CCC2)cc1 (calculated, gas phase, 298.15 K, ±0.03 eV)**

bond: radicals formed; enthalpy of homolysis (eV)
C-C: [C]#N + B(CC1CCC1)c1cc[c]cc1; 5.756
C-B: N#Cc1cc[c]cc1 + [BH]CC1CCC1; 5.142
C-B: [BH]c1ccc(C#N)cc1 + [CH2]C1CCC1; 4.429
C-C: [CH2]Bc1ccc(C#N)cc1 + [CH]1CCC1; 3.515
C-H: N#Cc1[c]cc(BCC2CCC2)cc1 + [H]; 4.938
C-H: N#Cc1c[c]c(BCC2CCC2)cc1 + [H]; 4.846
B-H: N#Cc1ccc([B]CC2CCC2)cc1 + [H]; 4.519
C-H: N#Cc1ccc(B[CH]C2CCC2)cc1 + [H]; 3.797
C-H: N#Cc1ccc(BC[C]2CCC2)cc1 + [H]; 3.838
C-H: N#Cc1ccc(BCC2[CH]CC2)cc1 + [H]; 4.342
C-H: N#Cc1ccc(BCC2C[CH]C2)cc1 + [H]; 4.349